# Computed conformers (gas phase, atoms numbered as in the SMILES, hydrogens last, ±0.1 kcal/mol)

## CC(C)(C)[C@@H]1CC[C@@H](S(C)(=O)=O)[C@@H]([N+](=O)[O-])C1

conformer	shape	energy above the lowest (kcal/mol)
1	C1-C2-C5-C6 63°; C7-C8-S9-C10 36°; C8-C13-N14-O15 16°; C2 on C5 equatorial; S9 on C8 equatorial; N14 on C13 axial	0.00
2	C1-C2-C5-C6 -177°; C7-C8-S9-C10 178°; C8-C13-N14-O15 70°; C2 on C5 equatorial; S9 on C8 equatorial; N14 on C13 axial	2.35
3	C1-C2-C5-C6 62°; C7-C8-S9-C10 -61°; C8-C13-N14-O15 51°; C2 on C5 equatorial; S9 on C8 equatorial; N14 on C13 axial	3.56
4	C1-C2-C5-C6 176°; C7-C8-S9-C10 -172°; C8-C13-N14-O15 125°	5.13
5	C1-C2-C5-C6 82°; C7-C8-S9-C10 -162°; C8-C13-N14-O15 -61°; C2 on C5 axial; S9 on C8 axial; N14 on C13 equatorial	5.25

## CC(C)(C)[C@@H]1CC[C@H](S(C)(=O)=O)[C@@H]([N+](=O)[O-])C1

conformer	shape	energy above the lowest (kcal/mol)
1	C1-C2-C5-C6 -174°; C7-C8-S9-C10 72°; C8-C13-N14-O15 -11°; C2 on C5 equatorial; S9 on C8 axial; N14 on C13 axial	0.00
2	C1-C2-C5-C6 -60°; C7-C8-S9-C10 159°; C8-C13-N14-O15 1°; C2 on C5 equatorial; S9 on C8 axial; N14 on C13 axial	0.92
3	C1-C2-C5-C6 -50°; C7-C8-S9-C10 177°; C8-C13-N14-O15 -151°	2.25
4	C1-C2-C5-C6 -48°; C7-C8-S9-C10 77°; C8-C13-N14-O15 -152°	3.29
5	C1-C2-C5-C6 -50°; C7-C8-S9-C10 74°; C8-C13-N14-O15 25°	3.41